## Conformers of C[C@H](O)O/C(=N\O)[C@H](CP(C)C)C1(Br)CNC1 (calculated, gas phase, atoms numbered as in the SMILES, hydrogens last, machine-learned potential, ±0.004 eV)

conformer: shape | relative energy (eV)
- 1: C1-C2-O3-H22 172°; C1-C2-O4-C5 -154°; C2-O4-C5-N6 -24°; C5-N6-O7-H23 -176°; O4-C5-C8-C9 42°; hydrogen bond O3-H···O7 1.94 Å | 0.000
- 2: C1-C2-O3-H22 174°; C1-C2-O4-C5 -153°; C2-O4-C5-N6 -24°; C5-N6-O7-H23 -175°; O4-C5-C8-C9 44°; hydrogen bond O3-H···O7 1.95 Å | 0.006
- 3: C1-C2-O3-H22 163°; C1-C2-O4-C5 170°; C2-O4-C5-N6 19°; C5-N6-O7-H23 176°; O4-C5-C8-C9 -145°; hydrogen bond O3-H···O7 1.95 Å | 0.019
- 4: C1-C2-O3-H22 173°; C1-C2-O4-C5 -152°; C2-O4-C5-N6 -26°; C5-N6-O7-H23 -176°; O4-C5-C8-C9 46°; hydrogen bond O3-H···O7 1.94 Å | 0.036
- 5: C1-C2-O3-H22 173°; C1-C2-O4-C5 -153°; C2-O4-C5-N6 -24°; C5-N6-O7-H23 -175°; O4-C5-C8-C9 -98°; hydrogen bond O3-H···O7 1.94 Å | 0.037